**Calculated conformers (isolated molecules, atoms numbered as in the SMILES, hydrogens last, ±0.1 kcal/mol)**

O=C(Oc1ccc(OC2CCCC2)cc1)[C@@H]1CCC[C@H]1NCO:

conformer	shape	relative energy (kcal/mol)
1	O1-C2-O3-C4 0°; C2-O3-C4-C5 76°; C6-C7-O8-C9 -9°; C7-O8-C9-C10 -74°; O1-C2-C16-C17 127°	0.00
2	O1-C2-O3-C4 2°; C2-O3-C4-C5 60°; C6-C7-O8-C9 6°; C7-O8-C9-C10 -173°; O1-C2-C16-C17 19°	1.73
3	O1-C2-O3-C4 1°; C2-O3-C4-C5 -77°; C6-C7-O8-C9 0°; C7-O8-C9-C10 78°; O1-C2-C16-C17 8°	1.76
4	O1-C2-O3-C4 2°; C2-O3-C4-C5 -86°; C6-C7-O8-C9 7°; C7-O8-C9-C10 -174°; O1-C2-C16-C17 24°	1.93
5	O1-C2-O3-C4 -4°; C2-O3-C4-C5 101°; C6-C7-O8-C9 180°; C7-O8-C9-C10 173°; O1-C2-C16-C17 100°	2.28

O=C(Oc1ccc2c(c1)CCC2)[C@@H]1C[C@@H]2[C@@H]3CCSC[C@H]3[C@@H]2C1:

conformer	shape	relative energy (kcal/mol)
1	O1-C2-O3-C4 4°; C2-O3-C4-C5 -109°; O1-C2-C13-C14 -21°; C15 on C16 equatorial; C22 on C21 equatorial	0.00
2	O1-C2-O3-C4 -1°; C2-O3-C4-C5 117°; O1-C2-C13-C14 95°; C15 on C16 equatorial; C22 on C21 equatorial	1.31
3	O1-C2-O3-C4 -2°; C2-O3-C4-C5 107°; O1-C2-C13-C14 83°; C15 on C16 equatorial; C22 on C21 equatorial	1.31
4	O1-C2-O3-C4 -2°; C2-O3-C4-C5 -62°; O1-C2-C13-C14 99°; C15 on C16 equatorial; C22 on C21 equatorial	1.43
5	O1-C2-O3-C4 2°; C2-O3-C4-C5 84°; O1-C2-C13-C14 22°; C15 on C16 equatorial; C22 on C21 equatorial	1.47